Proton affinities (computed, gas phase, 298.15 K, ±2 kJ/mol):

**C#CC1CC(C#C)C(=O)O1**

| ion formed | atom | proton affinity (kJ/mol) |
| --- | --- | --- |
| C#CC1CC(C#C)C(=[OH+])O1 | O | 830.9 |
| C#CC1CC(C#C)C(=O)[OH+]1 | O | 753.3 |

**C#CC1CC(C#N)C(=O)O1**

| ion formed | atom | proton affinity (kJ/mol) |
| --- | --- | --- |
| C#CC1CC(C#N)C(=[OH+])O1 | O | 783.4 |
| C#CC1CC(C#[NH+])C(=O)O1 | N | 775.6 |
| C#CC1CC(C#N)C(=O)[OH+]1 | O | 707.6 |

**C#CC1CC(C#N)OC1=O**

| ion formed | atom | proton affinity (kJ/mol) |
| --- | --- | --- |
| C#CC1CC(C#N)OC1=[OH+] | O | 787.5 |
| C#CC1CC(C#[NH+])OC1=O | N | 759.7 |

**C#CC1CC(C(=O)O)C(=O)O1**

| ion formed | atom | proton affinity (kJ/mol) |
| --- | --- | --- |
| C#CC1CC(C(=O)O)C(=[OH+])O1 | O | 843.2 |
| C#CC1CC(C(=O)O)C(=O)[OH+]1 | O | 741.8 |